A relaxed molecule: calculated positions (Å); atoms in the order of the SMILES, hydrogens last

O=C(Cc1ccc(C(F)(F)F)cc1)[C@@H](O)CF:

Angles: O1–C2–C3 122°, O1–C2–C14 119°, C3–C2–C14 119°, C2–C3–C4 110°, C3–C4–C5 121°, C3–C4–C13 120°, C5–C4–C13 119°, C4–C5–C6 120°, C5–C6–C7 120°, C6–C7–C8 120°, C6–C7–C12 120°, C8–C7–C12 120°, C7–C8–F9 112°, C7–C8–F10 112°, C7–C8–F11 112°, F9–C8–F10 107°, F9–C8–F11 107°, F10–C8–F11 107°, C7–C12–C13 120°, C4–C13–C12 121°, C2–C14–O15 110°, C2–C14–C16 112°, O15–C14–C16 107°, C14–C16–F17 110°

C14 [C@@H]: H24, O15, C16 clockwise seen from C2

atom x y z
O1 -1.898 -2.413 -1.218
C2 -1.515 -1.757 -0.272
C3 -0.116 -1.887 0.283
C4 0.684 -0.644 -0.028
C5 1.012 0.268 0.972
C6 1.738 1.414 0.669
C7 2.136 1.652 -0.641
C8 2.888 2.905 -0.976
F9 3.703 2.734 -2.021
F10 2.058 3.910 -1.291
F11 3.634 3.328 0.050
C12 1.807 0.753 -1.649
C13 1.083 -0.391 -1.340
C14 -2.468 -0.743 0.348
O15 -3.659 -0.701 -0.385
C16 -2.833 -1.092 1.786
F17 -1.754 -0.863 2.630
H18 0.335 -2.763 -0.178
H19 -0.167 -2.030 1.361
H20 0.697 0.083 1.989
H21 2.000 2.114 1.450
H22 2.121 0.940 -2.665
H23 0.829 -1.094 -2.122
H24 -1.977 0.235 0.349
H25 -3.562 -1.366 -1.081
H26 -3.125 -2.138 1.880
H27 -3.654 -0.453 2.098